Calculated bond dissociation enthalpy by substituent (gas phase, 298.15 K, from a machine-learned potential, ±0.5 kcal/mol):

substituent,molecule,product,bond dissociation enthalpy (kcal/mol)
tert-butyl,CC(C)(C)c1ccc(S)s1,CC(C)(C)c1[c]cc(S)s1 + [H],114.5
phenyl,Sc1ccc(-c2ccccc2)s1,Sc1c[c]c(-c2ccccc2)s1 + [H],114.9
4-chlorophenyl,Sc1ccc(-c2ccc(Cl)cc2)s1,Sc1c[c]c(-c2ccc(Cl)cc2)s1 + [H],114.9
isopropyl,CC(C)c1ccc(S)s1,CC(C)c1[c]cc(S)s1 + [H],115.0
methyl,Cc1ccc(S)s1,Cc1[c]cc(S)s1 + [H],115.1
H,Sc1cccs1,Sc1c[c]cs1 + [H],115.3
2-thienyl,Sc1ccc(-c2cccs2)s1,Sc1c[c]c(-c2cccs2)s1 + [H],115.5
acetamido,CC(=O)Nc1ccc(S)s1,CC(=O)Nc1[c]cc(S)s1 + [H],115.9
methylthio,CSc1ccc(S)s1,CSc1[c]cc(S)s1 + [H],115.9
hydroxy,Oc1ccc(S)s1,Oc1[c]cc(S)s1 + [H],116.2
methoxycarbonyl,COC(=O)c1ccc(S)s1,COC(=O)c1[c]cc(S)s1 + [H],116.7
methylsulfonyl,CS(=O)(=O)c1ccc(S)s1,CS(=O)(=O)c1[c]cc(S)s1 + [H],117.1

substituent,molecule,product,bond dissociation enthalpy (kcal/mol)
phenyl,[SiH3]CCc1ccccc1,[SiH3]C[CH]c1ccccc1 + [H],85.6
ethynyl,C#CCC[SiH3],C#C[CH]C[SiH3] + [H],86.7
acetyl,CC(=O)CC[SiH3],CC(=O)[CH]C[SiH3] + [H],88.7
methoxycarbonyl,COC(=O)CC[SiH3],COC(=O)[CH]C[SiH3] + [H],90.8
carbamoyl,NC(=O)CC[SiH3],NC(=O)[CH]C[SiH3] + [H],91.3
hydroxy,OCC[SiH3],O[CH]C[SiH3] + [H],93.7
cyclobutyl,[SiH3]CCC1CCC1,[SiH3]C[CH]C1CCC1 + [H],96.9
aminomethyl,NCCC[SiH3],NC[CH]C[SiH3] + [H],97.0
H,CC[SiH3],[CH2]C[SiH3] + [H],98.8